Deprotonation enthalpies of CCCC=CCC(=O)OO, calculated (gas phase, 298.15 K, machine-learned potential, ±2 kJ/mol)

ion formed	atom	deprotonation enthalpy (kJ/mol)
CCCC=C[CH-]C(=O)OO	C	1448
CCCC=CCC(=O)O[O-]	O	1501